## Reaction thermochemistry (calculated, isolated molecules, 298.15 K, ±0.02 to 0.06 eV)

reaction: type | heat of reaction (eV) | ΔG (eV)
- c1cncc(Oc2cncc3cccnc23)c1 + chlorine (ClCl) ⇌ Clc1ncc(Oc2cccnc2)c2ncccc12 + hydrogen chloride (Cl): chlorination of the aromatic ring | -1.331 | -1.299
- c1cncc(Oc2cncc3cccnc23)c1 + nitric acid (O[N+](=O)[O-]) ⇌ O=[N+]([O-])c1ccc2cncc(Oc3cccnc3)c2n1 + water (O): nitration of the aromatic ring with nitric acid | -1.183 | -1.117
- c1cncc(Oc2cncc3cccnc23)c1 + nitric acid (O[N+](=O)[O-]) ⇌ O=[N+]([O-])c1ncc2cccnc2c1Oc1cccnc1 + water (O): nitration of the aromatic ring with nitric acid | -1.056 | -1.001
- c1cncc(Oc2cncc3cccnc23)c1 + chlorine (ClCl) ⇌ Clc1ncc2cccnc2c1Oc1cccnc1 + hydrogen chloride (Cl): chlorination of the aromatic ring | -1.244 | -1.219
- c1cnn(CNC2Cc3cocc32)c1 + nitric acid (O[N+](=O)[O-]) ⇌ O=[N+]([O-])c1occ2c1C(NCn1cccn1)C2 + water (O): nitration of the aromatic ring with nitric acid | -1.091 | -1.001
- c1cnn(CNC2Cc3cocc32)c1 + chlorine (ClCl) ⇌ ClC1(NCn2cccn2)Cc2cocc21 + hydrogen chloride (Cl): chlorination of a saturated carbon | -1.366 | -1.320
- c1cnn(CNC2Cc3cocc32)c1 + chlorine (ClCl) ⇌ ClC1c2cocc2C1NCn1cccn1 + hydrogen chloride (Cl): chlorination of a saturated carbon | -1.240 | -1.209
- c1cnn(CNC2Cc3cocc32)c1 + nitric acid (O[N+](=O)[O-]) ⇌ O=[N+]([O-])c1cnn(CNC2Cc3cocc32)c1 + water (O): nitration of the aromatic ring with nitric acid | -1.220 | -1.144
- c1cnn(CNC2Cc3cocc32)c1 + chlorine (ClCl) ⇌ Clc1cnn(CNC2Cc3cocc32)c1 + hydrogen chloride (Cl): chlorination of the aromatic ring | -1.119 | -1.087
- c1cnn(CNC2Cc3cocc32)c1 + chlorine (ClCl) ⇌ Clc1occ2c1C(NCn1cccn1)C2 + hydrogen chloride (Cl): chlorination of the aromatic ring | -1.160 | -1.137
- c1cnnc(COC2COCC3CCCCC32)c1 + nitric acid (O[N+](=O)[O-]) ⇌ O=[N+]([O-])c1ccc(COC2COCC3CCCCC32)nn1 + water (O): nitration of the aromatic ring with nitric acid | -1.044 | -0.997
- c1cnnc(COC2COCC3CCCCC32)c1 + nitric acid (O[N+](=O)[O-]) ⇌ O=[N+]([O-])c1ccnnc1COC1COCC2CCCCC21 + water (O): nitration of the aromatic ring with nitric acid | -0.970 | -0.897
- c1cnnc(COC2COCC3CCCCC32)c1 + methane (C) ⇌ COC1COCC2CCCCC21 + Cc1cccnn1: exchange of groups with methane | 0.199 | 0.013
- c1cnnc(COC2COCC3CCCCC32)c1 + chlorine (ClCl) ⇌ ClC1OCC(OCc2cccnn2)C2CCCCC12 + hydrogen chloride (Cl): chlorination of a saturated carbon | -1.465 | -1.457
- c1cnnc(COC2COCC3CCCCC32)c1 + chlorine (ClCl) ⇌ Clc1ccc(COC2COCC3CCCCC32)nn1 + hydrogen chloride (Cl): chlorination of the aromatic ring | -1.268 | -1.265
- c1cnnc(COC2COCC3CCCCC32)c1 + chlorine (ClCl) ⇌ Clc1ccnnc1COC1COCC2CCCCC21 + hydrogen chloride (Cl): chlorination of the aromatic ring | -0.936 | -0.924
- c1cnnc(COC2COCC3CCCCC32)c1 + chlorine (ClCl) ⇌ ClC1(OCc2cccnn2)COCC2CCCCC21 + hydrogen chloride (Cl): chlorination of a saturated carbon | -1.394 | -1.355
- c1cnnc(Cc2c[nH]c3c2CCC(CCCC2CCCC2)N3)c1 + nitric acid (O[N+](=O)[O-]) ⇌ O=[N+]([O-])c1ccnnc1Cc1c[nH]c2c1CCC(CCCC1CCCC1)N2 + water (O): nitration of the aromatic ring with nitric acid | -1.096 | -1.023
- c1cnnc(Cc2c[nH]c3c2CCC(CCCC2CCCC2)N3)c1 + chlorine (ClCl) ⇌ ClC1CCC(CCCC2CCc3c(Cc4cccnn4)c[nH]c3N2)C1 + hydrogen chloride (Cl): chlorination of a saturated carbon | -1.373 | -1.298
- c1cnnc(Cc2c[nH]c3c2CCC(CCCC2CCCC2)N3)c1 + chlorine (ClCl) ⇌ Clc1[nH]c2c(c1Cc1cccnn1)CCC(CCCC1CCCC1)N2 + hydrogen chloride (Cl): chlorination of the aromatic ring | -1.212 | -1.189
- c1cnnc(Cc2c[nH]c3c2CCC(CCCC2CCCC2)N3)c1 + nitric acid (O[N+](=O)[O-]) ⇌ O=[N+]([O-])c1[nH]c2c(c1Cc1cccnn1)CCC(CCCC1CCCC1)N2 + water (O): nitration of the aromatic ring with nitric acid | -1.625 | -1.542
- c1cnnc(Cc2c[nH]c3c2CCC(CCCC2CCCC2)N3)c1 + methane (C) ⇌ methylcyclopentane (CC1CCCC1) + CCCC1CCc2c(Cc3cccnn3)c[nH]c2N1: exchange of groups with methane | 0.127 | -0.012
- c1cnnc(Cc2c[nH]c3c2CCC(CCCC2CCCC2)N3)c1 + methane (C) ⇌ Cc1c[nH]c2c1CCC(CCCC1CCCC1)N2 + Cc1cccnn1: exchange of groups with methane | 0.181 | -0.007
- c1cnnc(Cc2c[nH]c3c2CCC(CCCC2CCCC2)N3)c1 + chlorine (ClCl) ⇌ ClC(CCC1CCc2c(Cc3cccnn3)c[nH]c2N1)C1CCCC1 + hydrogen chloride (Cl): chlorination of a saturated carbon | -1.399 | -1.319
- c1cnnc(Cc2c[nH]c3c2CCC(CCCC2CCCC2)N3)c1 + chlorine (ClCl) ⇌ Clc1cnnc(Cc2c[nH]c3c2CCC(CCCC2CCCC2)N3)c1 + hydrogen chloride (Cl): chlorination of the aromatic ring | -1.245 | -1.199
- c1cnnc(OCC2CCCCC2)c1 + chlorine (ClCl) ⇌ ClC1(COc2cccnn2)CCCCC1 + hydrogen chloride (Cl): chlorination of a saturated carbon | -1.403 | -1.353
- c1cnnc(OCC2CCCCC2)c1 + chlorine (ClCl) ⇌ Clc1ccnnc1OCC1CCCCC1 + hydrogen chloride (Cl): chlorination of the aromatic ring | -1.179 | -1.143
- c1cnnc(OCC2CCCCC2)c1 + chlorine (ClCl) ⇌ ClC1CCC(COc2cccnn2)CC1 + hydrogen chloride (Cl): chlorination of a saturated carbon | -1.401 | -1.370
- c1cnnc(OCC2CCCCC2)c1 + methane (C) ⇌ methylcyclohexane (CC1CCCCC1) + COc1cccnn1: exchange of groups with methane | 0.241 | 0.138
- c1cnnc(OCC2CCCCC2)c1 + nitric acid (O[N+](=O)[O-]) ⇌ O=[N+]([O-])c1cnnc(OCC2CCCCC2)c1 + water (O): nitration of the aromatic ring with nitric acid | -1.127 | -1.060
- c1cnnc(OCC2CCCCC2)c1 + chlorine (ClCl) ⇌ Clc1cnnc(OCC2CCCCC2)c1 + hydrogen chloride (Cl): chlorination of the aromatic ring | -1.081 | -1.046
- c1cnnc(OCC2CCCCC2)c1 + nitric acid (O[N+](=O)[O-]) ⇌ O=[N+]([O-])c1ccnnc1OCC1CCCCC1 + water (O): nitration of the aromatic ring with nitric acid | -0.960 | -0.896
- c1cnnc(OCc2ccc3cncnc3c2)c1 + chlorine (ClCl) ⇌ Clc1c(COc2cccnn2)ccc2cncnc12 + hydrogen chloride (Cl): chlorination of the aromatic ring | -1.180 | -1.145
- c1cnnc(OCc2ccc3cncnc3c2)c1 + chlorine (ClCl) ⇌ ClC(Oc1cccnn1)c1ccc2cncnc2c1 + hydrogen chloride (Cl): chlorination of a saturated carbon | -1.276 | -1.259
- c1cnnc(OCc2ccc3cncnc3c2)c1 + methane (C) ⇌ COc1cccnn1 + Cc1ccc2cncnc2c1: exchange of groups with methane | 0.146 | 0.000
- c1cnnc(OCc2ccc3cncnc3c2)c1 + chlorine (ClCl) ⇌ Clc1cc(COc2cccnn2)cc2ncncc12 + hydrogen chloride (Cl): chlorination of the aromatic ring | -1.228 | -1.196
- c1cnnc(OCc2ccc3cncnc3c2)c1 + nitric acid (O[N+](=O)[O-]) ⇌ O=[N+]([O-])c1c(COc2cccnn2)ccc2cncnc12 + water (O): nitration of the aromatic ring with nitric acid | -1.055 | -0.979
- c1cnnc(OCc2ccc3cncnc3c2)c1 + nitric acid (O[N+](=O)[O-]) ⇌ O=[N+]([O-])c1cnnc(OCc2ccc3cncnc3c2)c1 + water (O): nitration of the aromatic ring with nitric acid | -1.096 | -1.020
- c1cnnnc1 + chlorine (ClCl) ⇌ Clc1cnnnc1 + hydrogen chloride (Cl): chlorination of the aromatic ring | -1.188 | -1.170
- c1cnnnc1 + nitric acid (O[N+](=O)[O-]) ⇌ O=[N+]([O-])c1ccnnn1 + water (O): nitration of the aromatic ring with nitric acid | -1.010 | -0.977
- c1cnnnc1 + chlorine (ClCl) ⇌ Clc1ccnnn1 + hydrogen chloride (Cl): chlorination of the aromatic ring | -1.254 | -1.251
- c1cnnnc1 + nitric acid (O[N+](=O)[O-]) ⇌ O=[N+]([O-])c1cnnnc1 + water (O): nitration of the aromatic ring with nitric acid | -1.011 | -0.963
- c1coc(CCc2nnco2)n1 + chlorine (ClCl) ⇌ ClC(Cc1nnco1)c1ncco1 + hydrogen chloride (Cl): chlorination of a saturated carbon | -1.143 | -1.099
- c1coc(CCc2nnco2)n1 + nitric acid (O[N+](=O)[O-]) ⇌ O=[N+]([O-])c1nnc(CCc2ncco2)o1 + water (O): nitration of the aromatic ring with nitric acid | -0.717 | -0.627
- c1coc(CCc2nnco2)n1 + methane (C) ⇌ CCc1ncco1 + Cc1nnco1: exchange of groups with methane | 0.109 | 0.008
- c1coc(CCc2nnco2)n1 + chlorine (ClCl) ⇌ Clc1cnc(CCc2nnco2)o1 + hydrogen chloride (Cl): chlorination of the aromatic ring | -1.092 | -1.064
- c1coc(CCc2nnco2)n1 + nitric acid (O[N+](=O)[O-]) ⇌ O=[N+]([O-])c1coc(CCc2nnco2)n1 + water (O): nitration of the aromatic ring with nitric acid | -1.035 | -0.948
- c1coc(CCc2nnco2)n1 + chlorine (ClCl) ⇌ Clc1coc(CCc2nnco2)n1 + hydrogen chloride (Cl): chlorination of the aromatic ring | -1.143 | -1.118
- c1coc(CCc2nnco2)n1 + methane (C) ⇌ CCc1nnco1 + Cc1ncco1: exchange of groups with methane | 0.107 | -0.001
- c1coc(CCc2nnco2)n1 + chlorine (ClCl) ⇌ ClC(Cc1ncco1)c1nnco1 + hydrogen chloride (Cl): chlorination of a saturated carbon | -1.121 | -1.077
- c1csc(Oc2cccc3ccccc23)c1 + chlorine (ClCl) ⇌ Clc1ccc2cccc(Oc3cccs3)c2c1 + hydrogen chloride (Cl): chlorination of the aromatic ring | -1.229 | -1.204
- c1csc(Oc2cccc3ccccc23)c1 + nitric acid (O[N+](=O)[O-]) ⇌ O=[N+]([O-])c1cccc2c(Oc3cccs3)cccc12 + water (O): nitration of the aromatic ring with nitric acid | -1.106 | -1.035
- c1csc(Oc2cccc3ccccc23)c1 + chlorine (ClCl) ⇌ Clc1cc(Oc2cccs2)c2ccccc2c1 + hydrogen chloride (Cl): chlorination of the aromatic ring | -1.273 | -1.252
- c1csc(Oc2cccc3ccccc23)c1 + nitric acid (O[N+](=O)[O-]) ⇌ O=[N+]([O-])c1ccc(Oc2cccs2)c2ccccc12 + water (O): nitration of the aromatic ring with nitric acid | -1.184 | -1.121
- c1n[nH]c(COc2nc[nH]n2)n1 + nitric acid (O[N+](=O)[O-]) ⇌ O=[N+]([O-])c1nc(OCc2ncn[nH]2)n[nH]1 + water (O): nitration of the aromatic ring with nitric acid | -0.930 | -0.868
- c1n[nH]c(COc2nc[nH]n2)n1 + chlorine (ClCl) ⇌ ClC(Oc1nc[nH]n1)c1ncn[nH]1 + hydrogen chloride (Cl): chlorination of a saturated carbon | -1.148 | -1.117
- c1n[nH]c(COc2nc[nH]n2)n1 + chlorine (ClCl) ⇌ Clc1n[nH]c(COc2nc[nH]n2)n1 + hydrogen chloride (Cl): chlorination of the aromatic ring | -1.168 | -1.139
- c1n[nH]c(COc2nc[nH]n2)n1 + chlorine (ClCl) ⇌ Clc1nc(OCc2ncn[nH]2)n[nH]1 + hydrogen chloride (Cl): chlorination of the aromatic ring | -1.121 | -1.102
- c1n[nH]c(COc2nc[nH]n2)n1 + nitric acid (O[N+](=O)[O-]) ⇌ O=[N+]([O-])c1n[nH]c(COc2nc[nH]n2)n1 + water (O): nitration of the aromatic ring with nitric acid | -0.980 | -0.915
- c1n[nH]c(COc2nc[nH]n2)n1 + methane (C) ⇌ COc1nc[nH]n1 + Cc1ncn[nH]1: exchange of groups with methane | 0.192 | 0.043
- c1n[nH]c2c1C1CCCCCC1C2 + chlorine (ClCl) ⇌ ClC1CCC2Cc3[nH]ncc3C2CC1 + hydrogen chloride (Cl): chlorination of a saturated carbon | -1.357 | -1.332
- c1n[nH]c2c1C1CCCCCC1C2 + nitric acid (O[N+](=O)[O-]) ⇌ O=[N+]([O-])c1n[nH]c2c1C1CCCCCC1C2 + water (O): nitration of the aromatic ring with nitric acid | -1.248 | -1.183
- c1n[nH]c2c1C1CCCCCC1C2 + chlorine (ClCl) ⇌ ClC12CCCCCC1Cc1[nH]ncc12 + hydrogen chloride (Cl): chlorination of a saturated carbon | -1.417 | -1.373
- c1n[nH]c2c1C1CCCCCC1C2 + chlorine (ClCl) ⇌ Clc1n[nH]c2c1C1CCCCCC1C2 + hydrogen chloride (Cl): chlorination of the aromatic ring | -1.214 | -1.198
- c1n[nH]c2c1CC2 + nitric acid (O[N+](=O)[O-]) ⇌ O=[N+]([O-])c1n[nH]c2c1CC2 + water (O): nitration of the aromatic ring with nitric acid | -1.162 | -1.110
- c1n[nH]c2c1CC2 + chlorine (ClCl) ⇌ ClC1Cc2cn[nH]c21 + hydrogen chloride (Cl): chlorination of a saturated carbon | -1.264 | -1.247
- c1n[nH]c2c1CC2 + chlorine (ClCl) ⇌ Clc1n[nH]c2c1CC2 + hydrogen chloride (Cl): chlorination of the aromatic ring | -1.202 | -1.184
- c1n[nH]c2c1CC2 + chlorine (ClCl) ⇌ ClC1Cc2[nH]ncc21 + hydrogen chloride (Cl): chlorination of a saturated carbon | -1.295 | -1.277